**Geometry and vibrations (calculated, gas phase, Å, at the energy minimum)**

**CO/C(CB(O)O)=N/Cc1ccc(F)cc1, C10H13BFNO3**

29
C10H13BFNO3
C -2.11 2.46 1.96
O -2.00 2.04 0.59
C -1.64 0.74 0.40
C -1.54 0.45 -1.06
B -0.27 1.14 -1.71
O 0.41 0.48 -2.68
O 0.13 2.39 -1.35
N -1.38 0.01 1.40
C -0.92 -1.35 1.14
C 0.46 -1.41 0.53
C 0.77 -2.39 -0.41
C 2.03 -2.46 -0.99
C 2.98 -1.53 -0.61
F 4.20 -1.58 -1.17
C 2.71 -0.55 0.32
C 1.44 -0.49 0.89
H -2.42 3.50 1.92
H -1.16 2.36 2.47
H -2.85 1.85 2.48
H -1.52 -0.62 -1.24
H -2.43 0.86 -1.54
H 1.15 0.99 -3.01
H -0.45 2.76 -0.67
H -0.92 -1.87 2.10
H -1.62 -1.89 0.50
H 0.01 -3.10 -0.72
H 2.27 -3.21 -1.73
H 3.48 0.16 0.59
H 1.21 0.28 1.61

Frequencies (harmonic, cm-1): 26, 33, 46, 68, 70, 109, 147, 184, 200, 234, 277, 294, 334, 338, 375, 419, 422, 438, 462, 495, 514, 564, 605, 632, 646, 680, 700, 718, 771, 812, 826, 832, 844, 857, 883, 953, 979, 1016, 1032, 1032, 1035, 1093, 1098, 1114, 1155, 1176, 1186, 1210, 1219, 1228, 1260, 1262, 1306, 1318, 1327, 1365, 1375, 1447, 1454, 1459, 1478, 1489, 1510, 1513, 1551, 1644, 1659, 1727, 3018, 3051, 3060, 3074, 3141, 3144, 3168, 3176, 3193, 3214, 3216, 3800, 3850
Zero-point energy: 143.9 kcal/mol
Entropy at 298.15 K (vibrations below 60 cm^-1 counted as 60): 523.3 J/(mol K)
Rotational constants (GHz): 0.870, 0.355, 0.312

**CO/C(CB(O)O)=N\Cc1ccc(F)cc1, C10H13BFNO3**

29
C10H13BFNO3
C 1.38 2.59 -0.85
O 0.73 1.33 -1.00
C -0.54 1.18 -0.56
C -1.21 2.31 0.16
B -2.73 2.09 0.57
O -3.34 3.15 1.17
O -3.40 0.94 0.35
N -1.13 0.07 -0.76
C -0.40 -1.01 -1.43
C 0.48 -1.75 -0.46
C 1.86 -1.63 -0.51
C 2.67 -2.30 0.40
C 2.07 -3.09 1.37
F 2.84 -3.74 2.25
C 0.70 -3.23 1.45
C -0.09 -2.56 0.53
H 0.89 3.36 -1.43
H 1.43 2.89 0.20
H 2.39 2.44 -1.22
H -0.64 2.52 1.07
H -1.14 3.22 -0.43
H -4.25 2.95 1.40
H -2.78 0.32 -0.09
H -1.15 -1.69 -1.84
H 0.20 -0.62 -2.25
H 2.32 -1.01 -1.26
H 3.75 -2.23 0.38
H 0.27 -3.86 2.22
H -1.17 -2.65 0.58

Frequencies (harmonic, cm-1): 16, 30, 39, 66, 79, 101, 138, 154, 195, 207, 257, 303, 318, 343, 397, 421, 426, 435, 456, 492, 533, 550, 595, 625, 645, 677, 722, 784, 796, 829, 836, 851, 862, 869, 932, 955, 976, 995, 1034, 1036, 1075, 1109, 1124, 1158, 1176, 1178, 1184, 1194, 1232, 1234, 1263, 1270, 1319, 1340, 1343, 1372, 1422, 1438, 1448, 1468, 1488, 1510, 1512, 1513, 1552, 1645, 1658, 1716, 3033, 3050, 3052, 3074, 3101, 3130, 3161, 3183, 3189, 3214, 3215, 3398, 3855
Zero-point energy: 143.8 kcal/mol
Entropy at 298.15 K (vibrations below 60 cm^-1 counted as 60): 528.3 J/(mol K)
Rotational constants (GHz): 0.877, 0.256, 0.229